Geometry and vibrations (calculated, isolated molecules, Å, at the energy minimum)

CN(C)[C@]1(OC(=O)O)C[C@H](CCO)[C@H]2C[C@H]2C1, C12H21NO4

Frequencies (harmonic, cm-1): 42, 55, 71, 88, 103, 110, 137, 146, 175, 219, 223, 233, 242, 252, 273, 317, 332, 348, 373, 405, 436, 447, 488, 500, 527, 549, 557, 600, 655, 699, 754, 768, 804, 810, 834, 851, 894, 909, 932, 944, 975, 995, 1018, 1045, 1049, 1064, 1067, 1074, 1091, 1108, 1117, 1124, 1126, 1158, 1181, 1186, 1193, 1213, 1219, 1229, 1252, 1262, 1271, 1300, 1302, 1313, 1338, 1341, 1356, 1393, 1402, 1407, 1426, 1443, 1445, 1456, 1470, 1478, 1485, 1496, 1500, 1506, 1513, 1526, 1530, 1533, 1797, 2996, 3006, 3007, 3021, 3045, 3055, 3073, 3090, 3093, 3095, 3100, 3112, 3132, 3134, 3141, 3143, 3150, 3173, 3225, 3817, 3862
Zero-point energy: 207.8 kcal/mol
Entropy at 298.15 K (vibrations below 60 cm^-1 counted as 60): 554.5 J/(mol K)
Rotational constants (GHz): 0.647, 0.345, 0.286

38
C12H21NO4
C -0.499 -3.154 0.842
N -0.212 -1.855 1.443
C -0.596 -1.886 2.849
C -0.714 -0.747 0.683
O -2.187 -0.995 0.566
C -2.931 -0.214 -0.189
O -2.585 0.732 -0.852
O -4.204 -0.645 -0.116
C -0.049 -0.712 -0.714
C 0.631 0.623 -1.033
C 1.349 0.548 -2.375
C 1.989 1.859 -2.775
O 0.955 2.827 -2.913
C 1.575 0.966 0.100
C 1.404 2.244 0.872
C 0.930 0.942 1.460
C -0.534 0.584 1.412
H 0.119 -3.907 1.329
H -1.551 -3.437 0.956
H -0.262 -3.154 -0.217
H -1.683 -1.894 2.994
H -0.189 -2.797 3.283
H -0.169 -1.047 3.390
H -4.707 -0.048 -0.679
H 0.722 -1.483 -0.727
H -0.778 -0.955 -1.486
H -0.135 1.393 -1.113
H 2.128 -0.219 -2.334
H 0.641 0.253 -3.154
H 2.706 2.174 -2.011
H 2.527 1.736 -3.719
H 1.354 3.668 -3.138
H 2.577 0.560 0.022
H 2.282 2.696 1.309
H 0.658 2.939 0.514
H 1.505 0.528 2.275
H -0.987 0.541 2.399
H -1.080 1.335 0.846

CN(C)[C@]1(OC(=O)O)C[C@@H](CCO)[C@@H]2C[C@@H]2C1, C12H21NO4

Frequencies (harmonic, cm-1): 39, 68, 76, 84, 103, 130, 143, 170, 189, 234, 250, 264, 274, 293, 298, 326, 353, 381, 408, 418, 435, 452, 480, 485, 498, 566, 624, 635, 701, 746, 784, 793, 840, 855, 865, 883, 905, 926, 958, 969, 982, 984, 1020, 1029, 1035, 1066, 1070, 1079, 1094, 1106, 1124, 1128, 1143, 1153, 1166, 1179, 1205, 1223, 1226, 1231, 1245, 1259, 1264, 1298, 1305, 1322, 1330, 1367, 1385, 1393, 1399, 1403, 1435, 1438, 1445, 1468, 1478, 1479, 1497, 1498, 1499, 1510, 1516, 1517, 1530, 1539, 1874, 2992, 2993, 3005, 3008, 3022, 3053, 3057, 3072, 3098, 3101, 3101, 3106, 3119, 3125, 3153, 3154, 3156, 3159, 3192, 3222, 3820
Zero-point energy: 208.1 kcal/mol
Entropy at 298.15 K (vibrations below 60 cm^-1 counted as 60): 541.4 J/(mol K)
Rotational constants (GHz): 0.747, 0.293, 0.285

38
C12H21NO4
C -3.233 -1.099 0.594
N -2.237 -0.518 -0.310
C -1.719 -1.559 -1.191
C -1.200 0.263 0.399
O -1.863 1.335 1.093
C -2.523 2.316 0.397
O -2.669 3.395 0.881
O -2.993 1.956 -0.792
C -0.182 0.846 -0.605
C 1.197 0.184 -0.511
C 2.127 0.674 -1.617
C 3.431 -0.100 -1.712
O 4.303 0.104 -0.613
C 1.716 0.479 0.884
C 2.063 -0.620 1.857
C 0.760 0.126 1.987
C -0.518 -0.529 1.520
H -3.583 -0.345 1.292
H -4.075 -1.445 -0.001
H -2.836 -1.950 1.156
H -1.227 -2.368 -0.639
H -1.017 -1.151 -1.913
H -2.555 -1.989 -1.738
H -2.859 0.976 -0.889
H -0.054 1.903 -0.364
H -0.581 0.805 -1.617
H 1.083 -0.899 -0.631
H 2.345 1.736 -1.473
H 1.612 0.579 -2.578
H 3.213 -1.167 -1.837
H 3.988 0.224 -2.589
H 3.840 -0.162 0.185
H 2.256 1.412 0.982
H 2.016 -1.642 1.504
H 2.830 -0.425 2.592
H 0.668 0.822 2.807
H -1.221 -0.634 2.344
H -0.303 -1.532 1.146

CN(C)C1(OC(=O)c2nn[nH]n2)CCC1, C8H13N5O2

Frequencies (harmonic, cm-1): 30, 48, 78, 94, 102, 146, 196, 225, 227, 230, 246, 259, 320, 374, 380, 444, 464, 494, 531, 622, 675, 692, 727, 742, 772, 784, 819, 832, 870, 954, 968, 999, 1035, 1055, 1069, 1080, 1111, 1112, 1118, 1139, 1185, 1200, 1206, 1234, 1240, 1257, 1257, 1270, 1290, 1297, 1299, 1348, 1382, 1444, 1460, 1466, 1474, 1478, 1492, 1500, 1507, 1515, 1533, 1539, 1789, 3003, 3005, 3091, 3092, 3093, 3094, 3099, 3133, 3135, 3149, 3158, 3168, 3653
Zero-point energy: 142.4 kcal/mol
Entropy at 298.15 K (vibrations below 60 cm^-1 counted as 60): 494.3 J/(mol K)
Rotational constants (GHz): 1.128, 0.395, 0.326

28
C8H13N5O2
C 0.596 0.291 2.515
N 0.386 1.248 1.438
C -0.925 1.873 1.555
C 0.639 0.710 0.151
O -0.355 -0.371 -0.053
C -0.366 -1.070 -1.175
O 0.369 -0.943 -2.120
C -1.449 -2.092 -1.136
N -2.300 -2.292 -0.100
N -3.086 -3.269 -0.461
N -2.688 -3.613 -1.675
N -1.676 -2.920 -2.149
C 0.706 1.745 -0.989
C 2.175 1.336 -1.255
C 2.102 0.298 -0.109
H -0.161 -0.501 2.521
H 0.553 0.820 3.465
H 1.578 -0.167 2.423
H -1.738 1.140 1.528
H -0.971 2.410 2.501
H -1.071 2.587 0.748
H -3.131 -4.352 -2.194
H 0.024 1.561 -1.813
H 0.579 2.760 -0.623
H 2.896 2.132 -1.089
H 2.334 0.894 -2.232
H 2.741 0.519 0.742
H 2.239 -0.734 -0.416